Geometry (calculated, isolated molecules, Å, at the energy minimum)

23
C6H13ClO2S
H 0.9236 2.4304 -2.8746
C -0.6267 -2.0458 2.9609
H -1.2299 0.3487 -0.6584
Cl 1.5745 -0.0221 1.6913
H -1.4813 -2.3436 3.5643
H 0.1721 -0.6259 -2.5708
C 0.1206 -0.4446 0.7617
C -0.2989 0.6678 -0.1813
H 0.3262 -1.3763 0.2394
O -1.5353 0.3726 2.6491
C 0.1944 2.1366 -2.1203
H -0.2727 -2.8865 2.3706
H -0.0430 3.0129 -1.5177
C 0.7325 1.0012 -1.2584
H -0.7156 1.8259 -2.6365
O -2.2623 -1.3881 1.0524
H 1.7513 0.0743 -2.9231
H 1.5639 -0.9968 -1.5454
H 0.1593 -1.6307 3.5821
S -1.2494 -0.7989 1.8799
C 1.0741 -0.2092 -2.1181
H -0.5208 1.5536 0.4156
H 1.6434 1.3446 -0.7626
SMILES: CC(C)C[C@@H](Cl)S(C)(=O)=O

8
C2H4BrCl
C -0.3944 -0.4518 -0.5838
H -0.8407 0.1866 -1.3433
H 0.3899 -1.0514 -1.0390
Br 1.5321 1.5991 -0.1777
C 0.1748 0.3982 0.5220
H -1.1556 -1.1140 -0.1743
Cl 0.8562 -0.6088 1.8108
H -0.5624 1.0421 0.9852
SMILES: C[C@@H](Cl)Br

11
C3H5ClF2
Cl -0.8821 -1.9543 -0.3277
H -0.6161 1.6318 0.4752
C -0.1799 -0.4565 0.3447
F 1.8322 0.7185 0.4231
H 1.8225 -1.2044 -0.1070
C 1.2169 -0.3081 -0.2228
H -1.1825 0.8663 -1.0185
C -1.0648 0.7340 0.0535
H -0.0772 -0.6250 1.4139
H -2.0434 0.5841 0.5005
F 1.1744 0.0136 -1.5349
SMILES: C[C@@H](Cl)C(F)F

16
C4H9ClOS
C 0.1624 -0.1558 -0.1637
S -1.5649 -0.6728 -0.3335
H -0.6266 -2.8139 -0.8303
H -2.2130 -2.9130 -0.0246
H -0.4830 1.7585 0.5279
H 0.7482 -0.5867 -0.9771
Cl -0.1750 1.9882 -1.7764
H 1.8988 1.4862 1.2209
O -2.2481 -0.1416 0.8714
H 0.5031 -0.5482 0.7973
H 2.3905 1.4356 -0.4808
H 1.7024 2.9160 0.1968
H -0.7641 -2.5236 0.9391
C -1.2474 -2.4141 -0.0300
C 0.2638 1.3551 -0.1530
C 1.6526 1.8302 0.2160
SMILES: C[C@@H](Cl)C[S@@](C)=O

16
C4H9ClOS
H 1.2009 -0.6983 1.8486
H -0.6833 0.9366 1.6252
H -0.0910 -1.1886 -2.6328
C -0.0244 0.5191 -0.3628
H -1.3705 -2.3431 -2.1789
Cl 0.5349 2.8022 0.9202
H -1.7468 -0.6003 -2.2509
S -0.5442 -1.2160 -0.2896
C 0.2284 1.0344 1.0413
C -0.9815 -1.3400 -2.0250
H 0.8775 0.5810 -0.9745
H 1.5396 0.7971 2.7264
C 1.3944 0.3690 1.7381
H -0.8348 1.0759 -0.8328
O -1.8082 -1.2316 0.4853
H 2.3090 0.5024 1.1621
SMILES: C[C@@H](Cl)C[S@](C)=O

21
C9H10ClF
H 1.9178 1.1538 0.2150
H -0.2389 -0.0766 2.0786
C -0.9091 0.0953 -1.3514
H 1.7958 -1.2354 0.1756
Cl 0.7817 3.4275 1.6198
C -0.8720 -2.2745 -1.5879
C 0.1148 1.8225 1.1514
H -0.9225 2.0162 0.8845
H 0.8704 2.1002 -0.8320
C -1.4952 -1.0657 -1.8408
H 1.2332 0.7401 2.6302
H -1.3810 1.0491 -1.5503
H 0.7619 -3.3235 -0.6995
C 0.3061 -2.3600 -0.8707
C 0.8735 -1.1852 -0.3879
H -0.3475 1.2991 3.1880
C 0.1939 0.8891 2.3392
C 0.2784 0.0536 -0.6192
H -2.4104 -1.0438 -2.4131
F -1.4291 -3.4023 -2.0591
C 0.8781 1.3207 -0.0704
SMILES: C[C@@H](Cl)Cc1ccc(F)cc1